Electron affinities of radicals, computed (isolated molecules, 298.15 K, machine-learned potential, ±2 kJ/mol):

radical	anion	electron affinity (kJ/mol)
O=C1OCC([SiH3])[C]1Oc1ccccc1	O=C1OCC([SiH3])[C-]1Oc1ccccc1	192.9
CC(=O)NN1CCC(CO)[CH]C1=O	CC(=O)NN1CCC(CO)[CH-]C1=O	213.1
[CH2]C(=O)NN1CCC(CO)CC1=O	[CH2-]C(=O)NN1CCC(CO)CC1=O	215.1
Cc1ccc(C(Cl)CC[O])cc1	Cc1ccc(C(Cl)CC[O-])cc1	226.5
CN(C[NH])c1nnns1	CN(C[NH-])c1nnns1	232.9
CC(=O)NN1CCC(C[O])CC1=O	CC(=O)NN1CCC(C[O-])CC1=O	236.6
[CH2]C(=O)OC(O)CC(=O)CC1CO1	[CH2-]C(=O)OC(O)CC(=O)CC1CO1	244.6
CC(=O)OC(O)CC(=O)[CH]C1CO1	CC(=O)OC(O)CC(=O)[CH-]C1CO1	265.9
CC(=O)[N]N1CCC(CO)CC1=O	CC(=O)[N-]N1CCC(CO)CC1=O	274.7
CC(C)c1cc([O])cc(C#N)c1	CC(C)c1cc([O-])cc(C#N)c1	282.4
CC(=O)OC(O)[CH]C(=O)CC1CO1	CC(=O)OC(O)[CH-]C(=O)CC1CO1	282.7
CCOCc1cc(CC)cc([N]C(=O)C#Cc2nnsn2)n1	CCOCc1cc(CC)cc([N-]C(=O)C#Cc2nnsn2)n1	340.0